# Computed reaction enthalpies from bond strengths (gas phase, 298.15 K, bond dissociation enthalpies in kcal/mol, machine-learned potential, ±0.5 kcal/mol)

CC(=O)OC(=O)CCCO + hydrogen chloride, Cl -> CC(=O)OC(=O)CCl + ethanol, CCO: ΔH 13.4 kcal/mol
  broken: C-C in CC(=O)OC(=O)CCCO 88.5, Cl-H in hydrogen chloride, Cl 103.0
  formed: C-Cl in CC(=O)OC(=O)CCl 76.2, C-H in ethanol, CCO 101.9